A distorted molecule, calculated positions (bohr) and forces (hartree/bohr, ±0.00018). Atoms in the order of the SMILES, hydrogens last

C=C[C@@H]1C(=O)N[C@H]1c1ccc(C)cc1

Energy above the relaxed shape: 0.1166 hartree

27
positions, forces
C 2.698 -5.828 -4.438 -0.0297 0.0202 -0.0277
C 0.525 -4.475 -4.645 0.0776 -0.0423 0.1653
C -0.802 -3.578 -2.162 -0.0225 0.0259 -0.1194
C -3.701 -4.200 -2.324 0.1616 0.2559 0.0153
O -4.925 -5.803 -2.120 -0.1738 -0.2523 0.0170
N -4.308 -1.593 -2.287 0.0443 0.0089 -0.0147
C -1.616 -0.701 -2.466 -0.0209 -0.0275 0.0932
C -0.665 0.848 -0.160 0.0371 0.0511 -0.0821
C 1.219 2.844 -0.740 -0.0746 -0.0714 0.1231
C 2.143 4.167 1.364 0.0135 0.0035 -0.0869
C 1.244 3.871 3.649 -0.0528 -0.0219 0.1075
C 2.176 5.408 5.965 0.0295 -0.0048 -0.0537
C -0.714 1.997 4.116 0.0371 0.0430 0.0336
C -1.619 0.617 2.195 0.0281 0.0150 -0.0079
H 3.650 -6.165 -2.730 0.0057 -0.0042 0.0221
H 3.586 -6.534 -6.113 0.0047 -0.0024 -0.0068
H -0.190 -4.168 -6.260 -0.0592 0.0255 -0.1173
H 0.250 -3.945 -0.579 0.0196 -0.0144 0.0405
H -5.876 -0.536 -2.204 -0.0079 -0.0028 -0.0034
H -1.119 0.305 -4.053 0.0094 0.0128 -0.0438
H 1.693 2.996 -2.517 0.0338 0.0164 -0.0889
H 3.528 5.516 0.924 0.0192 0.0208 0.0026
H 3.481 6.869 5.292 -0.0053 0.0019 -0.0015
H 0.830 6.297 7.098 -0.0286 0.0085 0.0136
H 3.377 4.277 7.091 0.0080 -0.0180 0.0170
H -1.363 1.682 6.069 0.0020 0.0050 -0.0121
H -2.944 -0.693 2.444 -0.0559 -0.0526 0.0154